## Calculated enthalpies of isomers (isolated molecules, 298.15 K, ±0.4 kcal/mol)

### C13H26FN3O3

isomer,enthalpy above the lowest of these (kcal/mol)
COC(=O)CN(C)[C@@H](O)C[C@@]1(F)CCCC[C@H](NN)C1,1.3
COC(=O)CN(C)[C@@H](O)C[C@]1(F)CCCC[C@H](NN)C1,4.2
COC(=O)CN(C)[C@@H](O)C[C@@]1(F)CCCC[C@@H](NN)C1,1.6
COC(=O)CN(C)[C@@H](O)C[C@]1(F)CCCC[C@@H](NN)C1,0.0

### C8H9NO

isomer,enthalpy above the lowest of these (kcal/mol)
C=C(C)c1ncccc1O,0.0
C#CC/C=C/C=N/C(C)=O,46.6
C#CCC(=O)/C(N)=C/C=C,49.1
C#CCC/C(O)=C/CC#N,44.1
N#CCCCc1ccco1,5.8
N#CC/C=C/C=C/[C@@H]1CO1,45.7